**Bond strengths, computed (gas phase, 298.15 K, ±0.5 kcal/mol)**

C1CCC2CCCNCC2CC1

bond	radicals formed	bond dissociation enthalpy (kcal/mol)
C-H	[CH]1CCC2CCCCCC2CN1 + hydrogen atom, [H]	90.0
C-H	[CH]1NCCCC2CCCCCC12 + hydrogen atom, [H]	90.7
C-H	C1CC[C]2CNCCCC2CC1 + hydrogen atom, [H]	91.0
C-H	C1CC[C]2CCCNCC2CC1 + hydrogen atom, [H]	91.5
N-H	C1CCC2CCC[N]CC2CC1 + hydrogen atom, [H]	93.0
C-H	[CH]1CCCC2CNCCCC2C1 + hydrogen atom, [H]	94.6
C-H	[CH]1CCCC2CCCNCC2C1 + hydrogen atom, [H]	94.6
C-H	[CH]1CCCCC2CNCCCC12 + hydrogen atom, [H]	94.9
C-H	[CH]1CCC2CCCNCC2CC1 + hydrogen atom, [H]	96.2
C-H	[CH]1CCNCC2CCCCCC12 + hydrogen atom, [H]	96.3
C-H	[CH]1CCCCC2CCCNCC12 + hydrogen atom, [H]	96.4
C-H	[CH]1CNCC2CCCCCC2C1 + hydrogen atom, [H]	97.1

C1CCC2CCCSCC2NC1

bond	radicals formed	bond dissociation enthalpy (kcal/mol)
C-H	C1CCC2CCCSC[C]2NC1 + hydrogen atom, [H]	87.4
C-H	[CH]1CCCC2CCCSCC2N1 + hydrogen atom, [H]	89.6
C-H	C1CC[C]2CCCSCC2NC1 + hydrogen atom, [H]	91.2
N-H	C1CCC2CCCSCC2[N]C1 + hydrogen atom, [H]	92.1
C-H	[CH]1CCC2CCCCNC2CS1 + hydrogen atom, [H]	92.3
C-H	[CH]1SCCCC2CCCCNC12 + hydrogen atom, [H]	92.5
C-H	[CH]1CCNC2CSCCCC2C1 + hydrogen atom, [H]	95.7
C-H	[CH]1CSCC2NCCCCC2C1 + hydrogen atom, [H]	95.8
C-H	[CH]1CCSCC2NCCCCC12 + hydrogen atom, [H]	96.1
C-H	[CH]1CCC2CCCSCC2NC1 + hydrogen atom, [H]	96.3
C-H	[CH]1CCCNC2CSCCCC12 + hydrogen atom, [H]	97.0

C1CCC2CCNCCC2SC1

bond	radicals formed	bond dissociation enthalpy (kcal/mol)
C-H	[CH]1CC2SCCCCC2CCN1 + hydrogen atom, [H]	88.9
C-H	[CH]1CC2CCCCSC2CCN1 + hydrogen atom, [H]	90.3
C-H	C1CCC2CCNCC[C]2SC1 + hydrogen atom, [H]	90.6
C-H	C1CC[C]2CCNCCC2SC1 + hydrogen atom, [H]	91.8
C-H	[CH]1CCCC2CCNCCC2S1 + hydrogen atom, [H]	93.7
N-H	C1CCC2CC[N]CCC2SC1 + hydrogen atom, [H]	94.1
C-H	[CH]1CNCCC2CCCCSC12 + hydrogen atom, [H]	96.4
C-H	[CH]1CCSC2CCNCCC2C1 + hydrogen atom, [H]	96.7
C-H	[CH]1CCCSC2CCNCCC12 + hydrogen atom, [H]	96.8
C-H	[CH]1CCC2CCNCCC2SC1 + hydrogen atom, [H]	97.4
C-H	[CH]1CNCCC2SCCCCC12 + hydrogen atom, [H]	97.9

C1CCC2CCNCCCC2NC1

bond	radicals formed	bond dissociation enthalpy (kcal/mol)
C-H	C1CCC2CCNCCC[C]2NC1 + hydrogen atom, [H]	83.9
C-H	C1CC[C]2CCNCCCC2NC1 + hydrogen atom, [H]	88.0
C-H	[CH]1CC2CCCCNC2CCCN1 + hydrogen atom, [H]	89.3
C-H	[CH]1CCCC2CCNCCCC2N1 + hydrogen atom, [H]	90.4
C-H	[CH]1CCC2NCCCCC2CCN1 + hydrogen atom, [H]	90.9
N-H	C1CCC2CC[N]CCCC2NC1 + hydrogen atom, [H]	91.0
N-H	C1CCC2CCNCCCC2[N]C1 + hydrogen atom, [H]	92.4
C-H	[CH]1CNCCCC2NCCCCC12 + hydrogen atom, [H]	93.3
C-H	[CH]1CCNCCC2CCCCNC12 + hydrogen atom, [H]	94.9
C-H	[CH]1CNCCC2CCCCNC2C1 + hydrogen atom, [H]	94.9
C-H	[CH]1CCNC2CCCNCCC2C1 + hydrogen atom, [H]	95.1
C-H	[CH]1CCC2CCNCCCC2NC1 + hydrogen atom, [H]	95.8
C-H	[CH]1CCCNC2CCCNCCC12 + hydrogen atom, [H]	96.5

C1CCC2CCSC23NCCCC3C1

bond	radicals formed	bond dissociation enthalpy (kcal/mol)
C-H	[CH]1CC2CCCCC3CCCNC23S1 + hydrogen atom, [H]	89.3
C-H	[CH]1CCC2CCCCC3CCSC23N1 + hydrogen atom, [H]	93.2
N-H	C1CCC2CCSC23[N]CCCC3C1 + hydrogen atom, [H]	94.3
C-H	C1CCC2CCSC23NCCC[C]3C1 + hydrogen atom, [H]	95.3
C-H	[CH]1CCCC2CCCNC23SCCC13 + hydrogen atom, [H]	95.4
C-H	[CH]1CCC2CCSC23NCCCC3C1 + hydrogen atom, [H]	96.2
C-H	[CH]1CCCC2CCSC23NCCCC13 + hydrogen atom, [H]	96.2
C-H	[CH]1CCC2CCCNC23SCCC3C1 + hydrogen atom, [H]	96.3
C-H	C1CCC2CCCNC23SCC[C]3C1 + hydrogen atom, [H]	97.0
C-H	[CH]1CSC23NCCCC2CCCCC13 + hydrogen atom, [H]	97.4
C-H	[CH]1CCNC23SCCC2CCCCC13 + hydrogen atom, [H]	99.4
C-H	[CH]1CNC23SCCC2CCCCC3C1 + hydrogen atom, [H]	100.2

C1CCC2CCSCCC2NC1

bond	radicals formed	bond dissociation enthalpy (kcal/mol)
C-H	C1CCC2CCSCC[C]2NC1 + hydrogen atom, [H]	87.9
C-H	[CH]1CC2NCCCCC2CCS1 + hydrogen atom, [H]	91.1
C-H	[CH]1CC2CCCCNC2CCS1 + hydrogen atom, [H]	92.0
C-H	C1CC[C]2CCSCCC2NC1 + hydrogen atom, [H]	92.0
C-H	[CH]1CCCC2CCSCCC2N1 + hydrogen atom, [H]	92.9
N-H	C1CCC2CCSCCC2[N]C1 + hydrogen atom, [H]	93.6
C-H	[CH]1CSCCC2CCCCNC12 + hydrogen atom, [H]	96.9
C-H	[CH]1CCNC2CCSCCC2C1 + hydrogen atom, [H]	97.1
C-H	[CH]1CSCCC2NCCCCC12 + hydrogen atom, [H]	97.2
C-H	[CH]1CCCNC2CCSCCC12 + hydrogen atom, [H]	97.4
C-H	[CH]1CCC2CCSCCC2NC1 + hydrogen atom, [H]	98.9

C1CCC2CNC2CC1

bond	radicals formed	bond dissociation enthalpy (kcal/mol)
C-H	C1CC[C]2NCC2CC1 + hydrogen atom, [H]	92.2
C-H	[CH]1NC2CCCCCC12 + hydrogen atom, [H]	93.7
N-H	C1CCC2C[N]C2CC1 + hydrogen atom, [H]	94.0
C-H	[CH]1CCCCC2NCC12 + hydrogen atom, [H]	97.3
C-H	[CH]1CCCCC2CNC12 + hydrogen atom, [H]	97.5
C-H	[CH]1CCCC2CNC2C1 + hydrogen atom, [H]	97.7
C-H	[CH]1CCCC2NCC2C1 + hydrogen atom, [H]	98.0
C-H	[CH]1CCC2CNC2CC1 + hydrogen atom, [H]	98.6
C-H	C1CC[C]2CNC2CC1 + hydrogen atom, [H]	98.8